**Enthalpies of isomers (computed, gas phase, 298.15 K)**

C13H17N5SSi (±0.3 kcal/mol):

isomer: enthalpy above the lowest of these (kcal/mol)
C=Cc1c(/N=C/n2cnnc2[Si](C)(C)C)ccnc1S: 0.0
C=Cc1c(/N=C\n2cnnc2[Si](C)(C)C)ccnc1S: 3.1

C13H19BO2 (±0.7 kcal/mol):

Cc1ccc([C@H]2CC[C@H](B(O)O)CC2)cc1: 0.0
CCc1cccc(CC2CCC2)c1B(O)O: 23.3

C7H7NO3 (±0.2 kcal/mol):

O=C(CO)/N=C/c1ccco1: 0.0
O=C(CO)/N=C\c1ccco1: 1.2

C10H8F4O (±0.7 kcal/mol):

O=C[C@@H](CC(F)(F)F)c1ccc(F)cc1: 0.0
O=C[C@@H](F)Cc1ccc(C(F)(F)F)cc1: 3.5
FCO/C=C\c1ccc(C(F)(F)F)cc1: 13.8
Fc1ccc([C@@H]2C[C@H]2OC(F)(F)F)cc1: 18.5

C19H21N3S2 (±0.3 kcal/mol):

C[C@@H](c1ccccc1)c1c(Sc2ccsn2)[nH]c2c1CC[C@H](N)C2: 0.0
C[C@@H](c1ccccc1)c1c(Sc2ccsn2)[nH]c2c1CC[C@@H](N)C2: 0.1

C11H10ClNO3 (±0.3 kcal/mol):

NC(=O)/C=C/C(=O)OCc1ccc(Cl)cc1: 0.0
NC(=O)/C=C\C(=O)OCc1ccc(Cl)cc1: 2.0

C8H12ClOP (±0.2 kcal/mol):

C=C/C=C(/C(=O)CCl)P(C)C: 0.0
C=C/C=C(\C(=O)CCl)P(C)C: 0.9

C13H18F3N3S (±0.9 kcal/mol):

CN[C@@H]1CCCN(C(F)(F)F)[C@@H]1CSc1cccnc1: 0.0
FC(F)(F)[C@@]1(CCc2csnn2)NCC[C@@H]2CCC[C@@H]21: 4.2